## Calculated bonds broken and formed (isolated molecules, 298.15 K, bond dissociation enthalpies in kJ/mol, from a machine-learned potential, ±2 kJ/mol)

C=Cc1cccc(OCC(=O)OC)c1 + hydrogen bromide (Br) → C=CBr + COC(=O)COc1ccccc1; broken C-C in C=Cc1cccc(OCC(=O)OC)c1 487, Br-H in hydrogen bromide (Br) 365; formed C-Br in C=CBr 334, C-H in COC(=O)COc1ccccc1 471; ΔH 852 - 805 = 47 kJ/mol

BrN1CCOCC1 + water (O) → ON1CCOCC1 + hydrogen bromide (Br); broken N-Br in BrN1CCOCC1 194, O-H in water (O) 496; formed N-O in ON1CCOCC1 263, Br-H in hydrogen bromide (Br) 365; ΔH 690 - 628 = 62 kJ/mol